**Proton affinities, computed (isolated molecules, 298.15 K, ±0.5 kcal/mol)**

FC(F)(F)n1ncnn1

ion formed	atom	proton affinity (kcal/mol)
FC(F)(F)n1nc[nH+]n1	N	191.9
FC(F)(F)n1ncn[nH+]1	N	177.9
FC(F)(F)n1nnc[nH+]1	N	176.5

FC(F)(F)n1nnnc1Cl

ion formed	atom	proton affinity (kcal/mol)
FC(F)(F)n1nn[nH+]c1Cl	N	192.2
FC(F)(F)n1n[nH+]nc1Cl	N	191.2
FC(F)(F)n1[nH+]nnc1Cl	N	176.9